## Computed effects of one substituent (gas phase, 298.15 K, from a machine-learned potential, ±2 kJ/mol)

### Addition of methanol to the carbonyl group with CO

| substituent | molecule | product | reaction enthalpy (kJ/mol) |
| --- | --- | --- | --- |
| methoxycarbonyl | COC(=O)CC(=O)CP(C)C | COC(=O)CC(O)(CP(C)C)OC | -40 |
| 2-furyl | CP(C)CC(=O)Cc1ccco1 | COC(O)(Cc1ccco1)CP(C)C | -39 |
| H | CC(=O)CP(C)C | COC(C)(O)CP(C)C | -39 |
| 4-chlorophenyl | CP(C)CC(=O)Cc1ccc(Cl)cc1 | COC(O)(Cc1ccc(Cl)cc1)CP(C)C | -37 |
| hydroxymethyl | CP(C)CC(=O)CCO | COC(O)(CCO)CP(C)C | -33 |
| methylthio | CSCC(=O)CP(C)C | COC(O)(CSC)CP(C)C | -20 |

### Bond dissociation enthalpy

| substituent | molecule | product | bond dissociation enthalpy (kJ/mol) |
| --- | --- | --- | --- |
| dihydroxyboryl | OB(O)Cc1ccccc1 | OB(O)Cc1[c]cccc1 + [H] | 470 |
| isopropyl | CC(C)Cc1ccccc1 | CC(C)Cc1[c]cccc1 + [H] | 470 |
| acetamido | CC(=O)NCc1ccccc1 | CC(=O)NCc1[c]cccc1 + [H] | 470 |
| dimethylphosphino | CP(C)Cc1ccccc1 | CP(C)Cc1[c]cccc1 + [H] | 470 |
| benzyl | c1ccc(CCc2ccccc2)cc1 | [c]1ccccc1CCc1ccccc1 + [H] | 470 |
| aminomethyl | NCCc1ccccc1 | NCCc1[c]cccc1 + [H] | 470 |
| cyclopropyl | benzylcyclopropane (c1ccc(CC2CC2)cc1) | [c]1ccccc1CC1CC1 + [H] | 470 |
| methylsulfinyl | CS(=O)Cc1ccccc1 | CS(=O)Cc1[c]cccc1 + [H] | 470 |
| oxiranyl | benzyloxirane (c1ccc(CC2CO2)cc1) | [c]1ccccc1CC1CO1 + [H] | 470 |
| allyl | C=CCCc1ccccc1 | C=CCCc1[c]cccc1 + [H] | 470 |
| cyclobutyl | benzylcyclobutane (c1ccc(CC2CCC2)cc1) | [c]1ccccc1CC1CCC1 + [H] | 471 |
| trimethylsilyl | C[Si](C)(C)Cc1ccccc1 | C[Si](C)(C)Cc1[c]cccc1 + [H] | 471 |
| cyanomethyl | N#CCCc1ccccc1 | N#CCCc1[c]cccc1 + [H] | 471 |
| phenoxy | c1ccc(COc2ccccc2)cc1 | [c]1ccccc1COc1ccccc1 + [H] | 471 |
| 4-methylphenyl | Cc1ccc(Cc2ccccc2)cc1 | Cc1ccc(Cc2[c]cccc2)cc1 + [H] | 471 |
| 4-methoxyphenyl | COc1ccc(Cc2ccccc2)cc1 | COc1ccc(Cc2[c]cccc2)cc1 + [H] | 471 |
| 4-aminophenyl | Nc1ccc(Cc2ccccc2)cc1 | Nc1ccc(Cc2[c]cccc2)cc1 + [H] | 471 |
| methoxymethyl | COCCc1ccccc1 | COCCc1[c]cccc1 + [H] | 471 |
| isopropenyl | C=C(C)Cc1ccccc1 | C=C(C)Cc1[c]cccc1 + [H] | 471 |
| 4-fluorophenyl | Fc1ccc(Cc2ccccc2)cc1 | Fc1ccc(Cc2[c]cccc2)cc1 + [H] | 471 |
| silyl | [SiH3]Cc1ccccc1 | [SiH3]Cc1[c]cccc1 + [H] | 471 |
| 4-pyridyl | c1ccc(Cc2ccncc2)cc1 | [c]1ccccc1Cc1ccncc1 + [H] | 471 |
| 4-chlorophenyl | Clc1ccc(Cc2ccccc2)cc1 | Clc1ccc(Cc2[c]cccc2)cc1 + [H] | 471 |
| fluoromethyl | FCCc1ccccc1 | FCCc1[c]cccc1 + [H] | 471 |
| 4-(trifluoromethyl)phenyl | FC(F)(F)c1ccc(Cc2ccccc2)cc1 | FC(F)(F)c1ccc(Cc2[c]cccc2)cc1 + [H] | 471 |
| dimethylamino | CN(C)Cc1ccccc1 | CN(C)Cc1[c]cccc1 + [H] | 471 |
| formyl | O=CCc1ccccc1 | O=CCc1[c]cccc1 + [H] | 471 |
| 4-cyanophenyl | N#Cc1ccc(Cc2ccccc2)cc1 | N#Cc1ccc(Cc2[c]cccc2)cc1 + [H] | 471 |
| carboxymethyl | O=C(O)CCc1ccccc1 | O=C(O)CCc1[c]cccc1 + [H] | 472 |
| 4-nitrophenyl | O=[N+]([O-])c1ccc(Cc2ccccc2)cc1 | O=[N+]([O-])c1ccc(Cc2[c]cccc2)cc1 + [H] | 472 |
| methylsulfonyl | CS(=O)(=O)Cc1ccccc1 | CS(=O)(=O)Cc1[c]cccc1 + [H] | 472 |
| acetoxy | CC(=O)OCc1ccccc1 | CC(=O)OCc1[c]cccc1 + [H] | 472 |
| 2-thienyl | 2-benzylthiophene (c1ccc(Cc2cccs2)cc1) | [c]1ccccc1Cc1cccs1 + [H] | 472 |
| propynyl | CC#CCc1ccccc1 | CC#CCc1[c]cccc1 + [H] | 472 |
| carbamoyl | NC(=O)Cc1ccccc1 | NC(=O)Cc1[c]cccc1 + [H] | 472 |
| 2-furyl | 2-benzylfuran (c1ccc(Cc2ccco2)cc1) | [c]1ccccc1Cc1ccco1 + [H] | 472 |
| bromo | BrCc1ccccc1 | BrCc1[c]cccc1 + [H] | 473 |
| trifluoromethoxy | FC(F)(F)OCc1ccccc1 | FC(F)(F)OCc1[c]cccc1 + [H] | 474 |
| difluoromethyl | FC(F)Cc1ccccc1 | FC(F)Cc1[c]cccc1 + [H] | 474 |
| nitro | O=[N+]([O-])Cc1ccccc1 | O=[N+]([O-])Cc1[c]cccc1 + [H] | 475 |

| substituent | molecule | product | bond dissociation enthalpy (kJ/mol) |
| --- | --- | --- | --- |
| dimethylphosphino | C=CC(OC#N)P(C)C | C=[C]C(OC#N)P(C)C + [H] | 456 |
| 4-aminophenyl | C=CC(OC#N)c1ccc(N)cc1 | C=[C]C(OC#N)c1ccc(N)cc1 + [H] | 456 |
| 4-methoxyphenyl | C=CC(OC#N)c1ccc(OC)cc1 | C=[C]C(OC#N)c1ccc(OC)cc1 + [H] | 457 |
| dihydroxyboryl | C=CC(OC#N)B(O)O | C=[C]C(OC#N)B(O)O + [H] | 458 |
| 2-furyl | C=CC(OC#N)c1ccco1 | C=[C]C(OC#N)c1ccco1 + [H] | 458 |
| phenyl | C=CC(OC#N)c1ccccc1 | C=[C]C(OC#N)c1ccccc1 + [H] | 458 |
| ethyl | C=CC(CC)OC#N | C=[C]C(CC)OC#N + [H] | 458 |
| 4-chlorophenyl | C=CC(OC#N)c1ccc(Cl)cc1 | C=[C]C(OC#N)c1ccc(Cl)cc1 + [H] | 458 |
| silyl | C=CC([SiH3])OC#N | C=[C]C([SiH3])OC#N + [H] | 458 |
| fluoromethyl | C=CC(CF)OC#N | C=[C]C(CF)OC#N + [H] | 459 |
| 4-cyanophenyl | C=CC(OC#N)c1ccc(C#N)cc1 | C=[C]C(OC#N)c1ccc(C#N)cc1 + [H] | 459 |
| aminomethyl | C=CC(CN)OC#N | C=[C]C(CN)OC#N + [H] | 460 |
| 2-thienyl | C=CC(OC#N)c1cccs1 | C=[C]C(OC#N)c1cccs1 + [H] | 460 |
| cyclobutyl | C=CC(OC#N)C1CCC1 | C=[C]C(OC#N)C1CCC1 + [H] | 460 |
| cyclopropyl | C=CC(OC#N)C1CC1 | C=[C]C(OC#N)C1CC1 + [H] | 460 |
| 2-oxopropyl | C=CC(CC(C)=O)OC#N | C=[C]C(CC(C)=O)OC#N + [H] | 460 |
| H | C=CCOC#N | C=[C]COC#N + [H] | 461 |
| 4-pyridyl | C=CC(OC#N)c1ccncc1 | C=[C]C(OC#N)c1ccncc1 + [H] | 461 |
| isopropyl | C=CC(OC#N)C(C)C | C=[C]C(OC#N)C(C)C + [H] | 461 |
| methyl | C=CC(C)OC#N | C=[C]C(C)OC#N + [H] | 461 |
| benzyl | C=CC(Cc1ccccc1)OC#N | C=[C]C(Cc1ccccc1)OC#N + [H] | 461 |
| allyl | C=CCC(C=C)OC#N | C=[C]C(CC=C)OC#N + [H] | 461 |
| vinyl | C=CC(C=C)OC#N | C=[C]C(C=C)OC#N + [H] | 462 |
| carboxymethyl | C=CC(CC(=O)O)OC#N | C=[C]C(CC(=O)O)OC#N + [H] | 462 |
| acetyl | C=CC(OC#N)C(C)=O | C=[C]C(OC#N)C(C)=O + [H] | 462 |
| hydroxymethyl | C=CC(CO)OC#N | C=[C]C(CO)OC#N + [H] | 463 |
| formyl | C=CC(C=O)OC#N | C=[C]C(C=O)OC#N + [H] | 463 |
| ethynyl | C#CC(C=C)OC#N | C#CC([C]=C)OC#N + [H] | 464 |
| carbamoyl | C=CC(OC#N)C(N)=O | C=[C]C(OC#N)C(N)=O + [H] | 464 |
| methoxycarbonyl | C=CC(OC#N)C(=O)OC | C=[C]C(OC#N)C(=O)OC + [H] | 464 |
| acetamido | C=CC(NC(C)=O)OC#N | C=[C]C(NC(C)=O)OC#N + [H] | 465 |
| propynyl | C=CC(C#CC)OC#N | C=[C]C(C#CC)OC#N + [H] | 465 |
| nitro | C=CC(OC#N)[N+](=O)[O-] | C=[C]C(OC#N)[N+](=O)[O-] + [H] | 466 |
| trifluoromethyl | C=CC(OC#N)C(F)(F)F | C=[C]C(OC#N)C(F)(F)F + [H] | 467 |
| hydroxy | C=CC(O)OC#N | C=[C]C(O)OC#N + [H] | 467 |
| methoxy | C=CC(OC)OC#N | C=[C]C(OC)OC#N + [H] | 467 |
| acetoxy | C=CC(OC#N)OC(C)=O | C=[C]C(OC#N)OC(C)=O + [H] | 467 |
| difluoromethyl | C=CC(OC#N)C(F)F | C=[C]C(OC#N)C(F)F + [H] | 468 |
| phenoxy | C=CC(OC#N)Oc1ccccc1 | C=[C]C(OC#N)Oc1ccccc1 + [H] | 469 |
| trifluoromethoxy | C=CC(OC#N)OC(F)(F)F | C=[C]C(OC#N)OC(F)(F)F + [H] | 470 |